Vibrations (calculated, gas phase, harmonic)

**CSCOC(=S)CC1CCC1, C8H14OS2**

Vibrational wavenumbers, cm⁻¹: 19, 38, 60, 71, 86, 128, 160, 171, 210, 292, 334, 365, 388, 418, 570, 596, 656, 720, 746, 770, 774, 801, 880, 907, 916, 936, 966, 978, 981, 999, 1032, 1056, 1102, 1126, 1194, 1201, 1230, 1256, 1258, 1263, 1276, 1277, 1293, 1312, 1339, 1352, 1371, 1391, 1460, 1478, 1480, 1484, 1492, 1492, 1518, 3044, 3045, 3053, 3056, 3064, 3067, 3084, 3114, 3118, 3124, 3133, 3135, 3150, 3156
Zero-point energy: 550.4 kJ/mol
Entropy at 298.15 K (vibrations below 60 cm^-1 counted as 60): 478.4 J/(mol K)
Rotational constants (GHz): 1.076, 0.546, 0.435

**C=C[C@@H]1NCS[C@]1(O)C(F)F, C6H9F2NOS**

Vibrational wavenumbers, cm⁻¹: 68, 88, 96, 144, 198, 226, 252, 302, 311, 320, 354, 394, 445, 485, 529, 572, 639, 715, 748, 828, 846, 918, 952, 958, 986, 1013, 1029, 1059, 1108, 1117, 1144, 1154, 1218, 1236, 1278, 1303, 1326, 1343, 1359, 1378, 1418, 1464, 1501, 1516, 1697, 3090, 3102, 3137, 3148, 3156, 3166, 3243, 3523, 3815
Zero-point energy: 403.2 kJ/mol
Entropy at 298.15 K (vibrations below 60 cm^-1 counted as 60): 431.5 J/(mol K)
Rotational constants (GHz): 1.184, 0.992, 0.695